# Electron affinities of radicals, computed (gas phase, 298.15 K, ±0.02 eV)

radical: anion | electron affinity (eV)
CC(=N)O[CH]C=O: CC(=N)O[CH-]C=O | 1.987
[CH2]C(=O)CCOC(C)=N: [CH2-]C(=O)CCOC(C)=N | 2.098
CC(=N)OC[CH]C(C)=O: CC(=N)OC[CH-]C(C)=O | 2.231
CC(=N)OCB([O])O: CC(=N)OCB([O-])O | 3.271